**Deprotonation enthalpies, computed (isolated molecules, 298.15 K, from a machine-learned potential, ±0.6 kcal/mol)**

**C=Cc1cccc2cc(CC)[nH]c12**

ion formed: atom; deprotonation enthalpy (kcal/mol)
C=Cc1cccc2cc(CC)[n-]c12: N; 345.5

**C=Cc1cccc2cc(CN)[nH]c12**

C=Cc1cccc2cc(CN)[n-]c12: N; 344.4

**C=Cc1cccc2cc(CO)[nH]c12**

C=Cc1cccc2cc(CO)[n-]c12: N; 339.9
C=Cc1cccc2cc(C[O-])[nH]c12: O; 357.1

**C=Cc1cccc2cc(Cl)[nH]c12**

C=Cc1cccc2cc(Cl)[n-]c12: N; 336.1